**Isomers, computed (isolated molecules, 298.15 K)**

C9H10F3N3O (±1.1 kJ/mol)

{"isomer": "C=C[C@@H]1Nc2nc[nH]c2C[C@H]1OC(F)(F)F", "delta_h_relative_to_the_lowest_isomer_listed_kj_per_mol": 0.0}
{"isomer": "C=C[C@@H]1Nc2nc[nH]c2C[C@@H]1OC(F)(F)F", "delta_h_relative_to_the_lowest_isomer_listed_kj_per_mol": 2.5}

C12H12N2O3 (±1.1 kJ/mol)

{"isomer": "CC(=O)N/C=C\\C=C\\c1ccc([N+](=O)[O-])cc1", "delta_h_relative_to_the_lowest_isomer_listed_kj_per_mol": 4.7}
{"isomer": "CC(=O)N/C=C/C=C/c1ccc([N+](=O)[O-])cc1", "delta_h_relative_to_the_lowest_isomer_listed_kj_per_mol": 0.0}
{"isomer": "CC(=O)N/C=C/C=C\\c1ccc([N+](=O)[O-])cc1", "delta_h_relative_to_the_lowest_isomer_listed_kj_per_mol": 9.4}
{"isomer": "CC(=O)N/C=C\\C=C/c1ccc([N+](=O)[O-])cc1", "delta_h_relative_to_the_lowest_isomer_listed_kj_per_mol": 13.4}

C4H9O7P (±2 kJ/mol)

{"isomer": "CC(=O)O[C@@H](O)COP(=O)(O)O", "delta_h_relative_to_the_lowest_isomer_listed_kj_per_mol": 21.6}
{"isomer": "O=C(O)C[C@@H](O)COP(=O)(O)O", "delta_h_relative_to_the_lowest_isomer_listed_kj_per_mol": 0.0}
{"isomer": "CC(=O)O[C@@H](CO)OP(=O)(O)O", "delta_h_relative_to_the_lowest_isomer_listed_kj_per_mol": 25.4}

C6H8BNO4 (±0.9 kJ/mol)

{"isomer": "CC#C/C=N\\OC(=O)CB(O)O", "delta_h_relative_to_the_lowest_isomer_listed_kj_per_mol": 0.0}
{"isomer": "CC#C/C=N/OC(=O)CB(O)O", "delta_h_relative_to_the_lowest_isomer_listed_kj_per_mol": 1.9}

C13H21N5O3Si (±4 kJ/mol)

{"isomer": "C[Si](C)(C)[C@@H]1C[C@H](/C(=N/c2ncccn2)[N+](=O)[O-])[C@@H](CO)N1", "delta_h_relative_to_the_lowest_isomer_listed_kj_per_mol": 0.0}
{"isomer": "C=CC[Si](C)(C)c1nncnc1C(=O)C(=O)[C@@H](CCO)NN", "delta_h_relative_to_the_lowest_isomer_listed_kj_per_mol": 0.4}

C10H16BBrN4O3 (±1.2 kJ/mol)

{"isomer": "CN[C@@]1(B(O)O)N[C@@H]1OCN(C)c1ccncc1Br", "delta_h_relative_to_the_lowest_isomer_listed_kj_per_mol": 0.0}
{"isomer": "CN[C@@]1(B(O)O)N[C@H]1OCN(C)c1ccncc1Br", "delta_h_relative_to_the_lowest_isomer_listed_kj_per_mol": 29.3}

C10H16S (±0.9 kJ/mol)

{"isomer": "C=C[C@@H](S)C[C@H](C=C)C(=C)C", "delta_h_relative_to_the_lowest_isomer_listed_kj_per_mol": 0.0}
{"isomer": "C=C[C@@H](S)C[C@@H](C=C)C(=C)C", "delta_h_relative_to_the_lowest_isomer_listed_kj_per_mol": 1.9}

C7H11N3O3S (±3 kJ/mol)

{"isomer": "CCOCOC(=O)CNc1nncs1", "delta_h_relative_to_the_lowest_isomer_listed_kj_per_mol": 6.7}
{"isomer": "CS(=O)(=O)c1ccn(C(=O)CCN)n1", "delta_h_relative_to_the_lowest_isomer_listed_kj_per_mol": 0.0}
{"isomer": "CSc1nnnc(OCCCO)c1O", "delta_h_relative_to_the_lowest_isomer_listed_kj_per_mol": 120.9}